Computed heats of reaction (isolated molecules, 298.15 K, ±0.6 kcal/mol)

| reaction | ΔH (kcal/mol) |
| --- | --- |
| C1CC2COC2C1 + ClCl -> ClC1CC2COC2C1 + Cl | -30.6 |
| C1CC2COC2C1 + ClCl -> ClC1CCC2OCC12 + Cl | -31.4 |
| C1CC2COC2CN1 + ClCl -> ClC1CC2COC2CN1 + Cl | -33.2 |
| C1CC2COC2CN1 + ClCl -> ClC1NCCC2COC21 + Cl | -32.7 |
| C1CC2COCC2CO1 + ClCl -> ClC1OCC2CCOCC21 + Cl | -34.5 |
| C1CC2COCC2CO1 + ClCl -> ClC12COCCC1COC2 + Cl | -32.6 |